# Bonds broken and formed, computed (isolated molecules, 298.15 K, bond dissociation enthalpies in kcal/mol, machine-learned potential, ±0.6 kcal/mol)

FC(F)(F)c1cccc(C2CC2)n1 + hydrogen chloride, Cl → FC(F)(F)c1cc(Cl)cc(C2CC2)n1 + hydrogen, [H][H]: ΔH 15.4 kcal/mol
  broken: C-H in FC(F)(F)c1cccc(C2CC2)n1 112.6, Cl-H in hydrogen chloride, Cl 103.0
  formed: C-Cl in FC(F)(F)c1cc(Cl)cc(C2CC2)n1 96.1, H-H in hydrogen, [H][H] 104.1